Relaxed molecules: calculated positions (bohr); atoms in the order of the SMILES, hydrogens last

C=C(C)CNC(=O)CCO:

atom x y z
C1 -5.042 4.280 1.378
C2 -3.200 2.590 1.700
C3 -0.916 3.073 3.301
C4 -3.340 0.039 0.446
N5 -1.299 -0.345 -1.350
C6 0.792 -1.714 -0.799
O7 1.017 -2.898 1.179
C8 2.849 -1.663 -2.791
C9 4.739 -3.795 -2.411
O10 6.064 -3.550 -0.112
H11 -6.670 3.866 0.215
H12 -4.971 6.112 2.282
H13 0.815 2.867 2.201
H14 -0.959 4.966 4.104
H15 -0.807 1.698 4.833
H16 -3.157 -1.461 1.846
H17 -5.141 -0.180 -0.525
H18 -1.289 0.695 -2.937
H19 3.833 0.146 -2.644
H20 2.005 -1.768 -4.671
H21 3.757 -5.611 -2.508
H22 6.142 -3.748 -3.914
H23 4.778 -3.597 1.179

CP(C)(=O)C[C@H](O)CBr:

atom x y z
C1 0.918 2.403 -3.446
P2 0.816 2.222 -0.055
C3 3.947 3.028 0.977
O4 -1.210 3.796 1.084
C5 0.397 -1.087 0.693
C6 -2.412 -1.781 0.593
O7 -3.772 -0.532 2.509
C8 -2.859 -4.568 1.073
Br9 -1.545 -6.619 -1.670
H10 1.174 4.368 -3.993
H11 -0.871 1.737 -4.217
H12 2.453 1.266 -4.212
H13 4.368 4.957 0.399
H14 4.020 2.919 3.030
H15 5.346 1.751 0.171
H16 1.075 -1.412 2.616
H17 1.501 -2.252 -0.602
H18 -3.178 -1.315 -1.278
H19 -3.371 1.257 2.362
H20 -1.925 -5.192 2.788
H21 -4.868 -4.951 1.181

C[S@](=O)[C@H](CCc1ccccc1)N=O:

atom x y z
C1 -5.108 4.092 1.624
S2 -2.235 4.241 -0.187
O3 -2.662 6.012 -2.304
C4 -2.309 1.025 -1.531
C5 -0.165 0.766 -3.406
C6 2.445 0.865 -2.152
C7 2.757 -1.070 -0.090
C8 2.880 -0.347 2.439
C9 3.090 -2.146 4.348
C10 3.172 -4.701 3.747
C11 3.052 -5.444 1.227
C12 2.848 -3.643 -0.671
N13 -4.877 0.657 -2.586
O14 -4.955 0.805 -4.862
H15 -6.718 3.960 0.359
H16 -5.177 5.838 2.703
H17 -5.032 2.476 2.895
H18 -2.151 -0.241 0.093
H19 -0.411 -1.032 -4.387
H20 -0.332 2.251 -4.820
H21 3.866 0.565 -3.616
H22 2.779 2.748 -1.381
H23 2.821 1.642 2.917
H24 3.192 -1.548 6.300
H25 3.337 -6.101 5.224
H26 3.129 -7.428 0.742
H27 2.764 -4.238 -2.628

C#CC[C@H](C)N=[N+]=[N-]:

atom x y z
C1 0.355 -4.006 -4.191
C2 1.009 -2.142 -3.059
C3 1.767 0.093 -1.631
C4 0.409 0.266 0.907
C5 -2.429 0.561 0.621
N6 1.547 2.482 2.193
N7 0.775 2.802 4.367
N8 0.194 3.262 6.379
H9 -0.209 -5.641 -5.207
H10 3.799 0.055 -1.301
H11 1.358 1.796 -2.718
H12 0.835 -1.431 2.007
H13 -2.854 2.256 -0.470
H14 -3.212 -1.070 -0.355
H15 -3.341 0.715 2.459

C#C[C@H]1C[C@H]1/C=C/B(O)O:

atom x y z
C1 2.269 5.774 -0.952
C2 2.399 4.224 0.713
C3 2.538 2.361 2.688
C4 0.241 1.817 4.271
C5 1.128 -0.140 2.408
C6 -0.371 -0.627 0.123
C7 -0.635 -2.904 -0.961
B8 -2.258 -3.304 -3.373
O9 -2.498 -5.599 -4.547
O10 -3.516 -1.305 -4.397
H11 2.156 7.136 -2.419
H12 4.345 2.235 3.629
H13 0.526 1.450 6.257
H14 -1.456 2.841 3.794
H15 2.102 -1.759 3.184
H16 -1.313 0.991 -0.715
H17 0.342 -4.491 -0.093
H18 -1.565 -6.912 -3.729
H19 -4.438 -1.790 -5.880

OB(O)/C=C\[C@H]1C[C@H]1CF:

atom x y z
O1 0.952 -7.482 -0.657
B2 0.935 -4.988 0.044
O3 0.982 -4.500 2.575
C4 0.855 -2.837 -1.958
C5 0.748 -0.328 -1.564
C6 0.748 0.969 0.896
C7 1.653 3.674 1.016
C8 -1.084 3.125 1.421
C9 -2.988 3.900 -0.506
F10 -3.606 6.438 -0.173
H11 0.905 -7.722 -2.450
H12 1.016 -6.044 3.527
H13 0.862 -3.405 -3.931
H14 0.694 0.899 -3.209
H15 1.147 -0.212 2.505
H16 2.783 4.236 2.618
H17 2.167 4.549 -0.756
H18 -1.761 3.209 3.346
H19 -4.732 2.822 -0.322
H20 -2.270 3.700 -2.424